Isomers of C2H4NO6P (calculated, gas phase, 298.15 K, ±0.2 kcal/mol):

| isomer | enthalpy above the lowest of these (kcal/mol) |
| --- | --- |
| O=[N+]([O-])/C=C/OP(=O)(O)O | 0.0 |
| O=[N+]([O-])/C=C\OP(=O)(O)O | 0.7 |